**Geometry and vibrations, calculated (gas phase, Å, at the energy minimum)**

CCc1ccc2nc(O)[nH]c2c1, C9H10N2O:

22
C9H10N2O
C 0.2350 -0.7533 1.0435
C 0.8925 0.1930 0.2723
C -1.2852 0.8820 -0.5286
H -3.0141 -0.1573 0.2413
H 1.6344 -1.9228 2.1988
H 1.6863 2.3987 -0.9593
C 0.1118 1.0251 -0.5273
C -0.4210 -2.3452 2.4030
H -1.8696 1.5429 -1.1561
H 1.9703 0.2938 0.2879
H 0.1084 2.9072 -1.5257
N 0.6900 -1.7116 1.9381
H -1.1459 -3.6477 3.5043
C -1.1619 -0.8969 1.0485
H 1.5473 2.2279 -3.4429
H 1.7542 0.6246 -2.7305
C -1.9378 -0.0663 0.2487
N -1.5452 -1.9155 1.9229
H 0.1681 1.1335 -3.2979
C 1.0790 1.4763 -2.8082
O -0.2621 -3.3306 3.2914
C 0.7656 2.0424 -1.4243

Harmonic vibrations (cm^-1): 29, 84, 163, 206, 242, 271, 304, 369, 381, 414, 438, 447, 478, 524, 596, 654, 705, 728, 764, 772, 792, 834, 865, 868, 946, 961, 993, 1042, 1080, 1092, 1145, 1164, 1198, 1243, 1263, 1283, 1307, 1337, 1361, 1385, 1411, 1489, 1495, 1503, 1512, 1528, 1565, 1619, 1639, 1691, 3035, 3041, 3081, 3115, 3118, 3172, 3176, 3208, 3687, 3815
Zero-point energy: 470.3 kJ/mol
Entropy at 298.15 K (vibrations below 60 cm^-1 counted as 60): 413.7 J/(mol K)
Rotational constants (GHz): 2.793, 0.522, 0.459

CCc1ccc2nc(S(C)(=O)=O)[nH]c2c1, C10H12N2O2S:

27
C10H12N2O2S
C 0.3145 -1.6864 -1.3699
H -1.4028 2.2467 4.0068
O -1.0272 4.1828 2.0198
O 1.3659 3.5928 2.3273
H 0.3364 1.9289 4.3231
H 0.6339 -3.0101 -4.5511
C 0.2360 -2.3323 -3.7970
N 0.8276 1.4241 0.5947
H -0.3600 3.5426 4.6739
C 0.4171 0.2625 -0.0173
H 1.9498 -2.4633 -2.4962
H -1.4749 -2.8555 -1.1471
H -0.8443 -2.4668 -3.7538
C -1.5478 -1.1518 0.1303
C -0.4019 2.6683 4.0280
C 1.0163 -0.5605 -0.9715
C -0.9560 -1.9657 -0.8142
H 1.9906 -0.3375 -1.3854
C 0.8693 -2.5970 -2.4320
H -2.5169 -1.3779 0.5497
C -0.8452 -0.0128 0.5354
H 0.4307 -1.3095 -4.1175
S -0.0248 3.2454 2.4108
H 1.6909 1.9301 0.4940
H 0.6942 -3.6351 -2.1443
N -1.1942 0.9612 1.4577
C -0.1770 1.7768 1.4456

Harmonic vibrations (cm^-1): 31, 38, 65, 107, 118, 201, 205, 217, 236, 258, 290, 321, 334, 377, 409, 443, 482, 503, 523, 541, 572, 633, 657, 697, 758, 777, 786, 794, 836, 837, 869, 946, 968, 973, 981, 990, 1004, 1082, 1094, 1144, 1146, 1182, 1208, 1247, 1278, 1304, 1327, 1354, 1360, 1379, 1384, 1414, 1434, 1455, 1462, 1470, 1496, 1504, 1514, 1523, 1548, 1622, 1675, 3038, 3042, 3063, 3084, 3119, 3119, 3171, 3175, 3183, 3185, 3213, 3650
Zero-point energy: 558.8 kJ/mol
Entropy at 298.15 K (vibrations below 60 cm^-1 counted as 60): 491.9 J/(mol K)
Rotational constants (GHz): 1.737, 0.247, 0.232

CCc1ccc2nc(S)[nH]c2c1, C9H10N2S:

22
C9H10N2S
H 0.0096 -1.9236 0.6665
H 4.7832 2.2665 1.4551
C 1.1887 -0.1168 0.4711
C 3.0437 0.8806 1.1279
C -0.8657 -0.4745 -0.6670
C 1.3363 1.1490 -0.1142
S 4.5461 1.0693 1.9992
H -3.5027 0.0644 -0.0218
H -2.4318 -1.1074 -1.9673
H -4.1108 -1.5859 -0.1890
C 0.1042 -0.9460 0.2113
H 2.5442 -1.0561 1.8410
H -1.4908 1.1357 -1.9377
C 0.3640 1.6173 -0.9952
H -2.9164 -1.1989 1.0539
C -2.0946 -1.2977 -0.9473
C -0.7226 0.7965 -1.2547
H 0.4640 2.5873 -1.4598
C -3.2268 -0.9883 0.0309
N 2.5133 1.7528 0.3176
H -1.8426 -2.3577 -0.8903
N 2.3074 -0.2666 1.2698

Harmonic vibrations (cm^-1): 30, 72, 141, 155, 174, 229, 242, 287, 337, 370, 397, 412, 449, 473, 543, 636, 654, 687, 760, 773, 791, 834, 840, 864, 908, 949, 964, 982, 995, 1080, 1092, 1144, 1160, 1207, 1245, 1276, 1303, 1317, 1361, 1373, 1411, 1427, 1483, 1496, 1503, 1509, 1515, 1548, 1630, 1676, 2725, 3036, 3042, 3082, 3116, 3118, 3173, 3176, 3209, 3676
Zero-point energy: 454.9 kJ/mol
Entropy at 298.15 K (vibrations below 60 cm^-1 counted as 60): 434.2 J/(mol K)
Rotational constants (GHz): 2.684, 0.392, 0.354